Calculated conformers (isolated molecules, atoms numbered as in the SMILES, hydrogens last, ±0.4 kJ/mol)

CC(=O)Oc1ccc2cc(C3CC3)oc2c1:

{"conformer": "1", "shape": "C1-C2-O4-C5 179°; C2-O4-C5-C6 66°; C9-C10-C11-C12 -146°", "delta_e_kj_per_mol": 0.0}
{"conformer": "2", "shape": "C1-C2-O4-C5 180°; C2-O4-C5-C6 65°; C9-C10-C11-C12 -18°", "delta_e_kj_per_mol": 3.1}
{"conformer": "3", "shape": "C1-C2-O4-C5 178°; C2-O4-C5-C6 -75°; C9-C10-C11-C12 -19°", "delta_e_kj_per_mol": 3.2}
{"conformer": "4", "shape": "C1-C2-O4-C5 -180°; C2-O4-C5-C6 -96°; C9-C10-C11-C12 87°", "delta_e_kj_per_mol": 3.3}
{"conformer": "5", "shape": "C1-C2-O4-C5 179°; C2-O4-C5-C6 -69°; C9-C10-C11-C12 35°", "delta_e_kj_per_mol": 6.3}

CC(C)(C)CC(=O)/C=C(/O)c1ccc(Cl)cc1:

{"conformer": "1", "shape": "C1-C2-C5-C6 -64°; C2-C5-C6-O7 -88°; C5-C6-C8-C9 -175°; C8-C9-O10-H30 171°; C8-C9-C11-C12 129°", "delta_e_kj_per_mol": 0.0}
{"conformer": "2", "shape": "C1-C2-C5-C6 -177°; C2-C5-C6-O7 -82°; C5-C6-C8-C9 -180°; C8-C9-O10-H30 -171°; C8-C9-C11-C12 54°", "delta_e_kj_per_mol": 0.3}
{"conformer": "3", "shape": "C1-C2-C5-C6 -67°; C2-C5-C6-O7 77°; C5-C6-C8-C9 -39°; C8-C9-O10-H30 -8°; C8-C9-C11-C12 140°", "delta_e_kj_per_mol": 1.7}
{"conformer": "4", "shape": "C1-C2-C5-C6 179°; C2-C5-C6-O7 2°; C5-C6-C8-C9 179°; C8-C9-O10-H30 179°; C8-C9-C11-C12 -91°", "delta_e_kj_per_mol": 3.0}

C=C/C=C\[C@H](O)S:

{"conformer": "1", "shape": "C1-C2-C3-C4 180°; C3-C4-C5-O6 -137°; C4-C5-O6-H14 -167°; C4-C5-S7-H15 52°", "delta_e_kj_per_mol": 0.0}
{"conformer": "2", "shape": "C1-C2-C3-C4 177°; C3-C4-C5-O6 16°; C4-C5-O6-H14 -169°; C4-C5-S7-H15 55°", "delta_e_kj_per_mol": 2.7}
{"conformer": "3", "shape": "C1-C2-C3-C4 -179°; C3-C4-C5-O6 -66°; C4-C5-O6-H14 -56°; C4-C5-S7-H15 -177°", "delta_e_kj_per_mol": 3.1}
{"conformer": "4", "shape": "C1-C2-C3-C4 -41°; C3-C4-C5-O6 -136°; C4-C5-O6-H14 -169°; C4-C5-S7-H15 51°", "delta_e_kj_per_mol": 7.5}
{"conformer": "5", "shape": "C1-C2-C3-C4 179°; C3-C4-C5-O6 -124°; C4-C5-O6-H14 55°; C4-C5-S7-H15 178°", "delta_e_kj_per_mol": 8.6}

CN1C[C@H](OC(F)(F)F)[C@H]([N+](=O)[O-])S1:

{"conformer": "1", "shape": "C3-C4-O5-C6 147°; C4-O5-C6-F7 56°; C4-C10-N11-O12 -64°", "delta_e_kj_per_mol": 0.0}
{"conformer": "2", "shape": "C3-C4-O5-C6 145°; C4-O5-C6-F7 175°; C4-C10-N11-O12 -61°", "delta_e_kj_per_mol": 1.2}